Isomers of C7H9NO2, calculated (isolated molecules, 298.15 K, ±0.009 eV)

isomer	ΔH relative to the lowest isomer listed (eV)
C#C[C@@H]1C[C@@H](CN)OC1=O	0.000
C#C[C@@H]1C[C@H](CN)OC1=O	0.008